Conformers, computed (isolated molecules, atoms numbered as in the SMILES, hydrogens last, ±0.4 kJ/mol)

CN(C)[C@@H]1CO[C@@H](C2CC2)C1

conformer,shape,relative energy (kJ/mol)
1,C1-N2-C4-C5 -58°; O6-C7-C8-C9 -84°,0.0
2,C1-N2-C4-C5 177°; O6-C7-C8-C9 -31°,0.9
3,C1-N2-C4-C5 -58°; O6-C7-C8-C9 153°,4.4
4,C1-N2-C4-C5 63°; O6-C7-C8-C9 37°,5.0
5,C1-N2-C4-C5 -175°; O6-C7-C8-C9 39°,8.3

CN(C)[C@@H]1CO[C@H](C2CC2)C1

conformer,shape,relative energy (kJ/mol)
1,C1-N2-C4-C5 176°; O6-C7-C8-C9 32°,0.0
2,C1-N2-C4-C5 176°; O6-C7-C8-C9 81°,0.5
3,C1-N2-C4-C5 177°; O6-C7-C8-C9 -78°,5.8
4,C1-N2-C4-C5 -161°; O6-C7-C8-C9 31°,8.4
5,C1-N2-C4-C5 -68°; O6-C7-C8-C9 -39°,11.1

CC(C)(C)[C@@H]1CCCC[C@H]1N

conformer,shape,relative energy (kJ/mol)
1,C1-C2-C5-C6 82°; C9-C10-N11-H31 64°; C2 on C5 equatorial; N11 on C10 equatorial,0.0
2,C1-C2-C5-C6 83°; C9-C10-N11-H31 -174°; C2 on C5 axial; N11 on C10 axial,10.6
3,C1-C2-C5-C6 -41°; C9-C10-N11-H31 65°; C2 on C5 axial; N11 on C10 axial,14.3
4,C1-C2-C5-C6 -69°; C9-C10-N11-H31 -173°,20.0

C=C[C@@H](CC=O)CC1CCC1

conformer,shape,relative energy (kJ/mol)
1,C1-C2-C3-C4 118°; C2-C3-C4-C5 -165°; C3-C4-C5-O6 7°; C2-C3-C7-C8 68°; C3-C7-C8-C9 172°,0.0
2,C1-C2-C3-C4 111°; C2-C3-C4-C5 -74°; C3-C4-C5-O6 -13°; C2-C3-C7-C8 63°; C3-C7-C8-C9 66°,2.3
3,C1-C2-C3-C4 119°; C2-C3-C4-C5 -172°; C3-C4-C5-O6 -125°; C2-C3-C7-C8 66°; C3-C7-C8-C9 171°,2.6
4,C1-C2-C3-C4 114°; C2-C3-C4-C5 62°; C3-C4-C5-O6 -2°; C2-C3-C7-C8 64°; C3-C7-C8-C9 169°,3.8
5,C1-C2-C3-C4 107°; C2-C3-C4-C5 -74°; C3-C4-C5-O6 -15°; C2-C3-C7-C8 61°; C3-C7-C8-C9 -78°,5.1